**Geometry (calculated, gas phase, Å, at the energy minimum)**

CN(C)[C@H]1C=C[C@@H](c2ccc(N)cc2)C=C1, C14H18N2

Rotational constants (GHz): 1.259, 0.268, 0.243

34
C14H18N2
C -0.23 -0.24 4.42
N 0.25 0.48 3.26
C -0.86 1.05 2.51
C 1.14 -0.34 2.42
C 0.46 -1.49 1.72
C 0.53 -1.71 0.40
C 1.29 -0.84 -0.55
C 0.42 -0.36 -1.70
C -0.84 0.21 -1.45
C -1.63 0.68 -2.48
C -1.18 0.61 -3.80
N -1.95 1.15 -4.84
C 0.07 0.05 -4.06
C 0.85 -0.42 -3.02
C 1.94 0.32 0.14
C 1.87 0.55 1.45
H 0.61 -0.67 4.96
H -0.93 -1.06 4.17
H -0.75 0.45 5.08
H -1.58 0.29 2.17
H -1.39 1.75 3.16
H -0.49 1.59 1.65
H 1.88 -0.75 3.12
H -0.12 -2.17 2.33
H 0.00 -2.55 -0.03
H 2.08 -1.45 -1.01
H -1.20 0.27 -0.43
H -2.59 1.12 -2.27
H -1.76 0.74 -5.74
H -2.94 1.16 -4.65
H 0.43 -0.00 -5.08
H 1.82 -0.86 -3.24
H 2.49 1.01 -0.49
H 2.34 1.42 1.88

CN(C)[C@H]1C=C[C@@H](c2ccc([N+](=O)[O-])cc2)C=C1, C14H16N2O2

Rotational constants (GHz): 1.054, 0.187, 0.170

34
C14H16N2O2
C -3.65 -1.91 1.67
N -2.20 -1.88 1.60
C -1.74 -2.27 0.28
C -1.64 -0.59 2.04
C -0.17 -0.74 2.29
C 0.75 0.09 1.81
C 0.45 1.28 0.94
C 1.27 1.21 -0.33
C 0.95 0.28 -1.33
C 1.71 0.18 -2.48
C 2.79 1.03 -2.64
N 3.60 0.94 -3.86
O 4.54 1.71 -3.98
O 3.27 0.11 -4.69
C 3.14 1.97 -1.68
C 2.37 2.05 -0.52
C -1.02 1.39 0.64
C -1.94 0.57 1.13
H -4.14 -1.25 0.94
H -3.97 -1.62 2.67
H -3.99 -2.93 1.48
H -2.12 -1.62 -0.52
H -0.65 -2.26 0.25
H -2.08 -3.29 0.08
H -2.13 -0.39 3.01
H 0.12 -1.58 2.90
H 1.80 -0.08 2.04
H 0.77 2.18 1.47
H 0.10 -0.37 -1.18
H 1.47 -0.53 -3.26
H 3.99 2.61 -1.84
H 2.62 2.77 0.24
H -1.31 2.20 -0.02
H -2.98 0.73 0.86

COC(=O)[C@H]1C=C[C@@H](Br)C=C1, C8H9BrO2

Rotational constants (GHz): 1.667, 0.374, 0.365

20
C8H9BrO2
C 2.96 -0.31 1.85
O 1.77 -0.79 1.21
C 0.76 0.10 1.20
O 0.82 1.19 1.70
C -0.47 -0.48 0.50
C -1.58 0.52 0.48
C -2.18 0.93 -0.63
C -1.79 0.43 -1.98
Br -1.17 1.99 -3.05
C -0.72 -0.59 -1.98
C -0.12 -1.00 -0.86
H 2.76 -0.08 2.89
H 3.32 0.58 1.34
H 3.68 -1.12 1.76
H -0.76 -1.33 1.12
H -1.88 0.93 1.44
H -2.98 1.66 -0.59
H -2.66 0.11 -2.56
H -0.43 -1.00 -2.93
H 0.66 -1.75 -0.91

COC(=O)[C@H]1C=C[C@H](Br)C=C1, C8H9BrO2

Rotational constants (GHz): 2.808, 0.311, 0.292

20
C8H9BrO2
C 0.58 2.61 -2.39
O 0.00 1.96 -1.25
C 0.79 1.04 -0.67
O 1.91 0.79 -1.05
C 0.10 0.40 0.52
C -1.22 -0.18 0.13
C -1.60 -1.41 0.47
C -0.74 -2.32 1.27
Br -1.65 -2.66 3.02
C 0.62 -1.80 1.54
C 1.01 -0.58 1.19
H 0.80 1.88 -3.16
H 1.49 3.12 -2.11
H -0.17 3.31 -2.73
H -0.09 1.24 1.21
H -1.88 0.45 -0.44
H -2.57 -1.79 0.18
H -0.71 -3.33 0.85
H 1.31 -2.47 2.04
H 2.02 -0.25 1.39

COC(=O)[C@H]1C=C[C@H](C(=O)O)C=C1, C9H10O4

Rotational constants (GHz): 2.442, 0.376, 0.343

23
C9H10O4
C -3.56 1.98 -1.05
O -2.76 0.86 -0.65
C -1.67 1.19 0.06
O -1.39 2.31 0.37
C -0.86 -0.05 0.41
C -0.33 -0.69 -0.85
C 0.96 -0.96 -1.04
C 2.03 -0.64 -0.04
C 2.83 -1.89 0.29
O 2.64 -2.99 -0.15
O 3.83 -1.61 1.15
C 1.50 0.00 1.21
C 0.21 0.27 1.40
H -3.91 2.52 -0.18
H -2.98 2.65 -1.68
H -4.39 1.55 -1.61
H -1.58 -0.75 0.86
H -1.05 -0.94 -1.61
H 1.27 -1.44 -1.96
H 2.76 0.04 -0.49
H 4.29 -2.44 1.31
H 2.23 0.26 1.96
H -0.10 0.77 2.31

COC(=O)[C@H]1C=C[C@@H]([C@@H]2CO2)C=C1, C10H12O3

Rotational constants (GHz): 1.529, 0.515, 0.469

25
C10H12O3
C -2.26 -3.15 -0.54
O -1.66 -2.05 -1.25
C -1.43 -0.97 -0.49
O -1.71 -0.90 0.68
C -0.72 0.11 -1.29
C -0.87 1.45 -0.63
C 0.14 2.10 -0.06
C 1.54 1.57 -0.02
C 1.98 1.22 1.39
C 1.04 0.76 2.40
O 1.55 2.10 2.43
C 1.72 0.36 -0.90
C 0.72 -0.29 -1.47
H -1.59 -3.49 0.25
H -3.21 -2.85 -0.11
H -2.40 -3.93 -1.29
H -1.21 0.12 -2.27
H -1.87 1.87 -0.60
H -0.03 3.05 0.42
H 2.22 2.36 -0.37
H 3.01 0.91 1.48
H 1.39 0.12 3.20
H -0.01 0.67 2.14
H 2.74 0.01 -1.05
H 0.90 -1.17 -2.07